## Conformers of CS(=O)(=O)c1c[nH]c(C2CC2)n1 (calculated, gas phase, atoms numbered as in the SMILES, hydrogens last, ±0.1 kcal/mol)

| conformer | shape | energy above the lowest (kcal/mol) |
| --- | --- | --- |
| 1 | C1-S2-C5-C6 123°; N7-C8-C9-C10 -150° | 0.00 |
| 2 | C1-S2-C5-C6 -124°; N7-C8-C9-C10 -92° | 2.16 |